# Effects of one substituent (computed, gas phase, 298.15 K, machine-learned potential, ±0.02 eV)

## Bond dissociation enthalpy

substituent: molecule | product | bond dissociation enthalpy (eV)
ethynyl: C#Cc1ccc2cccc(N)c2c1 | C#Cc1c[c]c2cccc(N)c2c1 + [H] | 4.908
aminomethyl: NCc1ccc2cccc(N)c2c1 | NCc1c[c]c2cccc(N)c2c1 + [H] | 4.894
amino: Nc1ccc2cccc(N)c2c1 | Nc1c[c]c2cccc(N)c2c1 + [H] | 4.898
vinyl: C=Cc1ccc2cccc(N)c2c1 | C=Cc1c[c]c2cccc(N)c2c1 + [H] | 4.895
isopropyl: CC(C)c1ccc2cccc(N)c2c1 | CC(C)c1c[c]c2cccc(N)c2c1 + [H] | 4.888

methylsulfonyl: COCCC(=O)OC(C)CS(C)(=O)=O | [CH2]COC + CC(CS(C)(=O)=O)O[C]=O | 4.183
propynyl: CC#CCC(C)OC(=O)CCOC | CC#CCC(C)O[C]=O + [CH2]COC | 4.064
H: COCCC(=O)OC(C)C | [CH2]COC + CC(C)O[C]=O | 4.060
2-hydroxyethyl: COCCC(=O)OC(C)CCCO | [CH2]COC + CC(CCCO)O[C]=O | 4.102
chloromethyl: COCCC(=O)OC(C)CCCl | [CH2]COC + CC(CCCl)O[C]=O | 4.107

## Proton affinity

substituent: molecule | product | proton affinity (eV)
H: COC(=O)COC(C)=O | COC(=[OH+])COC(C)=O | 8.823
acetyl: CC(=O)COC(=O)COC(C)=O | CC(=O)COC(=[OH+])COC(C)=O | 8.928
methyl: CCOC(=O)COC(C)=O | CCOC(=[OH+])COC(C)=O | 8.925
tert-butyl: CC(=O)OCC(=O)OCC(C)(C)C | CC(=O)OCC(=[OH+])OCC(C)(C)C | 8.978
methoxycarbonyl: COC(=O)COC(=O)COC(C)=O | COC(=O)COC(=[OH+])COC(C)=O | 8.910